## Arch cut from diamond, C39H60, heated, 1.5 ps at each temperature, calculated

| temperature (K) | bonds left from before heating | pieces | outcome |
| --- | --- | --- | --- |
| 300 | 100% | 1 | holds its shape |
| 700 | 100% | 1 | holds its shape |
| 1100 | 100% | 1 | holds its shape |
| 1600 | 100% | 1 | holds its shape |
| 2200 | 100% | 1 | holds its shape |


## Pretzel cut from germanium, Ge91H126, heated, 1.5 ps at each temperature

{"temperature (K)": "300", "bonds left from before heating": "100%", "pieces": "1", "outcome": "holds its shape"}
{"temperature (K)": "700", "bonds left from before heating": "100%", "pieces": "1", "outcome": "holds its shape"}
{"temperature (K)": "1100", "bonds left from before heating": "100%", "pieces": "1", "outcome": "holds its shape"}
{"temperature (K)": "1600", "bonds left from before heating": "100%", "pieces": "1", "outcome": "holds its shape"}
{"temperature (K)": "2200", "bonds left from before heating": "94%", "pieces": "2", "outcome": "loses a piece"}

Pieces at the end of 2200 K: Ge90H124 and GeH2